Distorted molecules: computed positions (Å) and forces (eV/Å, ±0.009); atoms in the order of the SMILES, hydrogens last

**CC(=O)C[C@H](O)C[SiH3]**

Energy above the relaxed shape: 5.401 eV

atom	x (Å)	y (Å)	z (Å)	Fx (eV/Å)	Fy (eV/Å)	Fz (eV/Å)
C1	2.164	2.010	-2.017	-2.475	-4.073	2.188
C2	1.263	1.318	-0.639	4.017	8.682	-2.688
O3	1.261	2.100	0.302	0.024	-1.489	0.622
C4	0.446	0.291	-0.895	-0.988	-7.773	3.166
C5	-0.306	-0.194	0.416	0.226	8.803	1.007
O6	0.453	-0.369	1.616	2.046	4.395	-0.108
C7	-1.234	-1.143	0.173	-2.991	-10.366	1.828
Si8	-2.203	-1.879	1.963	1.261	0.865	-2.559
H9	2.585	1.063	-2.454	-0.098	1.605	-0.263
H10	2.787	2.649	-1.485	1.474	0.942	0.374
H11	1.377	2.543	-2.539	0.192	-0.248	-0.463
H12	1.102	-0.615	-1.034	0.235	0.526	-0.041
H13	-0.111	0.131	-1.760	-1.197	0.952	-1.476
H14	-1.001	0.789	0.669	1.438	-1.637	-0.610
H15	0.902	0.804	1.839	-1.987	-5.082	-1.362
H16	-0.682	-2.250	0.043	-0.858	2.355	-0.177
H17	-1.950	-1.174	-0.629	-0.021	0.907	-0.321
H18	-3.315	-2.871	1.559	0.813	0.705	0.390
H19	-1.043	-2.553	2.702	-1.077	0.489	-0.136
H20	-2.742	-0.557	2.398	-0.032	-0.558	0.626

**FC(F)(F)/C=C\C=C\c1ccccc1**

Energy above the relaxed shape: 1.482 eV

atom	x (Å)	y (Å)	z (Å)	Fx (eV/Å)	Fy (eV/Å)	Fz (eV/Å)
F1	-0.178	-3.797	3.495	0.375	-0.422	-0.944
C2	0.501	-3.392	2.348	-1.939	-1.824	1.230
F3	1.562	-4.222	2.234	-0.691	0.478	-0.312
F4	0.916	-2.224	2.679	1.177	2.030	-0.270
C5	-0.485	-3.459	1.194	1.051	-3.263	1.165
C6	-0.732	-2.534	0.305	3.857	4.757	3.303
C7	-0.188	-1.074	0.296	-2.135	-3.213	-1.452
C8	-0.591	-0.261	-0.679	0.414	1.172	-0.066
C9	-0.205	1.127	-0.941	1.244	1.264	2.362
C10	0.674	1.852	0.023	-2.600	-4.779	-1.315
C11	0.972	3.104	-0.197	2.558	3.906	1.414
C12	0.480	3.797	-1.274	0.688	1.695	-1.781
C13	-0.309	3.164	-2.189	-0.150	-1.331	1.723
C14	-0.729	1.858	-2.002	1.144	-1.141	1.370
H15	-0.880	-4.526	1.094	0.408	1.723	0.070
H16	-1.321	-2.692	-0.447	-3.514	-1.204	-4.184
H17	0.483	-0.790	1.006	1.684	0.681	1.787
H18	-1.302	-0.596	-1.372	-0.936	-0.789	-0.920
H19	0.989	1.309	0.892	0.340	-0.071	0.231
H20	1.690	3.662	0.469	-0.947	-0.765	-0.543
H21	0.853	4.814	-1.531	-0.485	-0.808	0.562
H22	-0.730	3.617	-2.980	-0.977	2.000	-2.654
H23	-1.386	1.341	-2.652	-0.567	-0.093	-0.776

**COC(=O)/C=C\C=C\[S@](C)=O**

Energy above the relaxed shape: 0.232 eV

atom	x (Å)	y (Å)	z (Å)	Fx (eV/Å)	Fy (eV/Å)	Fz (eV/Å)
C1	-2.804	2.218	-2.651	0.099	0.562	-0.151
O2	-1.603	1.472	-2.809	0.349	-0.290	-0.318
C3	-1.013	1.062	-1.674	-1.831	0.174	1.787
O4	-1.509	1.311	-0.561	1.300	-0.450	-2.065
C5	0.159	0.225	-1.988	-0.373	0.861	1.126
C6	0.967	-0.265	-1.028	1.156	-0.776	-1.944
C7	0.863	-0.162	0.376	0.475	-0.204	2.464
C8	1.775	-0.756	1.214	-1.262	0.464	-1.548
S9	1.646	-0.569	2.944	-0.724	0.799	0.940
C10	1.399	-2.304	3.311	-0.611	0.073	0.906
O11	0.360	0.126	3.291	0.976	-0.554	-0.507
H12	-2.563	3.125	-2.100	-0.251	0.020	0.058
H13	-3.554	1.648	-2.110	-0.002	-0.042	-0.006
H14	-3.138	2.478	-3.662	0.107	-0.218	0.362
H15	0.375	0.127	-3.026	0.187	-0.243	-0.456
H16	1.841	-0.817	-1.433	-0.533	0.265	0.502
H17	0.051	0.400	0.844	0.227	-0.160	-0.279
H18	2.598	-1.348	0.833	0.136	0.019	0.111
H19	2.253	-2.857	2.962	0.291	-0.327	-0.120
H20	1.292	-2.393	4.419	0.144	0.106	-0.909
H21	0.472	-2.605	2.820	0.141	-0.080	0.046

**O=C(O)C[C@H](O)/C=C\C1CC1**

Energy above the relaxed shape: 10.129 eV

atom	x (Å)	y (Å)	z (Å)	Fx (eV/Å)	Fy (eV/Å)	Fz (eV/Å)
O1	-2.954	0.829	1.888	-1.258	-4.307	-1.999
C2	-2.866	-0.204	1.125	3.291	3.674	1.410
O3	-3.315	-1.418	1.249	-2.685	0.604	2.398
C4	-1.900	-0.225	0.052	5.639	7.233	12.623
C5	-0.922	0.984	0.116	-0.675	1.714	-5.566
O6	-1.604	2.177	-0.118	-4.222	1.341	4.395
C7	0.030	1.124	-1.310	2.396	-4.039	6.017
C8	1.331	0.407	-1.060	-8.223	8.782	-16.615
C9	1.810	-0.020	-0.001	4.073	-8.862	11.570
C10	3.341	-0.427	0.109	-7.131	1.380	-12.619
C11	2.324	-1.608	-0.172	3.813	4.192	-4.905
H12	-3.926	-1.225	1.990	-0.354	-1.382	0.112
H13	-1.199	-0.883	-0.001	3.680	-5.586	1.157
H14	-2.221	-0.322	-0.731	-6.876	-0.881	-15.047
H15	-0.426	1.132	1.027	1.168	-0.743	1.200
H16	-2.285	2.182	0.785	2.457	0.363	-3.728
H17	-0.493	1.751	-2.055	0.988	-0.864	0.104
H18	1.844	0.464	-2.188	-0.222	-0.511	3.328
H19	1.090	-0.295	0.844	1.375	1.599	-0.565
H20	3.711	-0.429	0.915	5.290	0.503	11.061
H21	3.822	0.232	-0.802	-0.721	-2.458	2.411
H22	2.632	-1.882	-1.207	-1.252	0.449	0.189
H23	2.396	-2.503	0.284	-0.555	-2.203	3.071

**CC(=O)O[C@](O)(C#N)COC(F)(F)F**

Energy above the relaxed shape: 2.065 eV

atom	x (Å)	y (Å)	z (Å)	Fx (eV/Å)	Fy (eV/Å)	Fz (eV/Å)
C1	0.734	3.329	-1.190	3.277	-4.225	-0.041
C2	0.840	2.231	-0.051	-4.475	0.779	-8.651
O3	1.431	2.342	0.894	4.306	0.445	7.294
O4	0.117	1.122	-0.426	0.728	-0.281	-0.241
C5	0.231	-0.003	0.508	-4.281	1.320	-2.508
O6	-0.373	0.375	1.633	0.626	1.091	3.249
C7	1.552	-0.416	0.615	10.017	-4.429	0.493
N8	2.692	-0.916	0.668	-6.999	3.163	-0.309
C9	-0.722	-1.047	-0.155	3.439	-1.177	0.060
O10	-0.607	-2.207	0.633	0.290	-0.375	1.732
C11	-1.366	-3.252	0.249	3.324	0.065	1.369
F12	-1.176	-4.279	1.059	0.094	0.152	0.640
F13	-2.562	-2.954	0.163	-5.989	1.414	1.013
F14	-1.070	-3.624	-0.928	2.047	-1.627	-3.875
H15	1.297	4.162	-0.882	0.229	1.139	0.201
H16	1.214	2.832	-2.118	-0.416	0.875	1.471
H17	-0.231	3.426	-1.472	-3.090	0.938	-0.533
H18	0.252	0.975	2.139	-1.107	-1.000	-0.789
H19	-1.685	-0.706	-0.230	-2.269	1.185	0.182
H20	-0.354	-1.351	-1.117	0.250	0.545	-0.758

**CC(C)[C@H]1C(=O)NC(=O)[C@H]1[S@@](C)=O**

Energy above the relaxed shape: 2.450 eV

atom	x (Å)	y (Å)	z (Å)	Fx (eV/Å)	Fy (eV/Å)	Fz (eV/Å)
C1	-1.550	1.496	1.072	0.006	-0.017	0.038
C2	-1.563	0.430	-0.020	-0.002	0.062	-0.033
C3	-2.962	-0.171	-0.121	0.028	-0.060	0.018
C4	-0.520	-0.645	0.290	0.045	-0.143	-0.060
C5	-0.369	-1.778	-0.727	-0.652	0.339	0.056
O6	-1.198	-2.279	-1.437	0.246	-0.032	0.055
N7	0.946	-2.219	-0.629	1.824	0.460	0.725
C8	1.762	-1.417	0.129	6.239	-1.675	1.277
O9	3.265	-1.699	0.482	-8.583	1.566	-2.112
C10	0.939	-0.199	0.503	0.737	-0.499	0.208
S11	1.343	1.148	-0.690	0.187	0.055	-0.154
C12	3.082	1.330	-0.299	-0.015	0.069	-0.025
O13	1.248	0.535	-2.036	-0.074	0.014	0.032
H14	-1.784	1.045	2.040	0.002	0.011	-0.015
H15	-2.308	2.251	0.868	0.007	-0.011	-0.008
H16	-0.591	2.005	1.154	0.000	0.003	0.000
H17	-1.312	0.889	-0.980	-0.002	-0.008	0.007
H18	-3.237	-0.644	0.826	0.000	0.003	-0.015
H19	-3.028	-0.917	-0.907	-0.013	0.015	0.006
H20	-3.687	0.617	-0.319	-0.003	0.017	-0.005
H21	-0.833	-1.149	1.214	0.024	-0.009	0.007
H22	1.289	-3.015	-1.141	0.062	-0.083	-0.012
H23	1.176	0.162	1.502	-0.002	0.024	-0.034
H24	3.183	1.657	0.735	-0.015	-0.011	0.005
H25	3.606	0.393	-0.462	-0.018	-0.105	0.044
H26	3.445	2.105	-0.970	-0.028	0.016	-0.002